**Calculated heats of reaction (isolated molecules, 298.15 K, from a machine-learned potential, ±0.03 eV)**

reaction: type; ΔH (eV)
O=[N+]([O-])c1c(F)noc1C(F)(F)F + water, O -> Fc1cc(C(F)(F)F)on1 + nitric acid, O[N+](=O)[O-]: reverse of the nitration of the aromatic ring with nitric acid; 0.628
Cc1cc(F)no1 + fluoroform, FC(F)F -> Fc1cc(C(F)(F)F)on1 + methane, C: reverse of the exchange of groups with methane; 0.196
Fc1noc(C(F)(F)F)c1Cl + hydrogen chloride, Cl -> Fc1cc(C(F)(F)F)on1 + chlorine, ClCl: reverse of the chlorination of the aromatic ring; 0.894
O=[N+]([O-])c1c(S)noc1F + water, O -> Fc1cc(S)no1 + nitric acid, O[N+](=O)[O-]: reverse of the nitration of the aromatic ring with nitric acid; 0.912
Fc1onc(S)c1Cl + hydrogen chloride, Cl -> Fc1cc(S)no1 + chlorine, ClCl: reverse of the chlorination of the aromatic ring; 0.981
Fc1ccc(-c2cc(C(F)F)no2)c(Cl)c1 + hydrogen chloride, Cl -> Fc1ccc(-c2cc(C(F)F)no2)cc1 + chlorine, ClCl: reverse of the chlorination of the aromatic ring; 1.139
O=[N+]([O-])c1c(C(F)F)noc1-c1ccc(F)cc1 + water, O -> Fc1ccc(-c2cc(C(F)F)no2)cc1 + nitric acid, O[N+](=O)[O-]: reverse of the nitration of the aromatic ring with nitric acid; 0.797
Cc1cc(-c2ccc(F)cc2)on1 + FCF -> Fc1ccc(-c2cc(C(F)F)no2)cc1 + methane, C: reverse of the exchange of groups with methane; -0.101
O=[N+]([O-])c1cc(F)ccc1-c1cc(C(F)F)no1 + water, O -> Fc1ccc(-c2cc(C(F)F)no2)cc1 + nitric acid, O[N+](=O)[O-]: reverse of the nitration of the aromatic ring with nitric acid; 0.938
Fc1ccc(-c2onc(C(F)F)c2Cl)cc1 + hydrogen chloride, Cl -> Fc1ccc(-c2cc(C(F)F)no2)cc1 + chlorine, ClCl: reverse of the chlorination of the aromatic ring; 0.999
Fc1ccc(-c2cc(C(F)(F)Cl)no2)cc1 + hydrogen chloride, Cl -> Fc1ccc(-c2cc(C(F)F)no2)cc1 + chlorine, ClCl: reverse of the chlorination of a saturated carbon; 1.147
Cc1cc(CC#N)on1 + formic acid, O=CO -> N#CCc1cc(C(=O)O)no1 + methane, C: reverse of the exchange of groups with methane; -0.037
CNC(=O)c1cc(CC#N)on1 + water, O -> N#CCc1cc(C(=O)O)no1 + methylamine, CN: reverse of the condensation of the acid with methylamine; 0.519
N#CC(Cl)c1cc(C(=O)O)no1 + hydrogen chloride, Cl -> N#CCc1cc(C(=O)O)no1 + chlorine, ClCl: reverse of the chlorination of a saturated carbon; 0.870
N#CCc1onc(C(=O)O)c1[N+](=O)[O-] + water, O -> N#CCc1cc(C(=O)O)no1 + nitric acid, O[N+](=O)[O-]: reverse of the nitration of the aromatic ring with nitric acid; 0.780
N#CCc1ccno1 + carbon dioxide, O=C=O -> N#CCc1cc(C(=O)O)no1: reverse of the loss of carbon dioxide; 0.446
N#CCc1onc(C(=O)O)c1Cl + hydrogen chloride, Cl -> N#CCc1cc(C(=O)O)no1 + chlorine, ClCl: reverse of the chlorination of the aromatic ring; 0.980
acetonitrile, CC#N + Cc1cc(C(=O)O)no1 -> N#CCc1cc(C(=O)O)no1 + methane, C: reverse of the exchange of groups with methane; 0.230
COC(=O)c1cc(CC#N)on1 + water, O -> N#CCc1cc(C(=O)O)no1 + methanol, CO: reverse of the esterification with methanol; 0.289
hydrogen cyanide, C#N + CCc1cc(CO)on1 -> N#CCc1cc(CO)on1 + methane, C: reverse of the exchange of groups with methane; -0.293
N#CCc1noc(CO)c1Cl + hydrogen chloride, Cl -> N#CCc1cc(CO)on1 + chlorine, ClCl: reverse of the chlorination of the aromatic ring; 1.056
methanol, CO + Cc1cc(CC#N)no1 -> N#CCc1cc(CO)on1 + methane, C: reverse of the exchange of groups with methane; -0.096
NC(=O)Cc1cc(CO)on1 -> N#CCc1cc(CO)on1 + water, O: reverse of the addition of water to the C≡N bond; 0.877
N#CC(Cl)c1cc(CO)on1 + hydrogen chloride, Cl -> N#CCc1cc(CO)on1 + chlorine, ClCl: reverse of the chlorination of a saturated carbon; 0.923
N#CCc1cc(C(O)Cl)on1 + hydrogen chloride, Cl -> N#CCc1cc(CO)on1 + chlorine, ClCl: reverse of the chlorination of a saturated carbon; 1.305
N#CCc1noc(CO)c1[N+](=O)[O-] + water, O -> N#CCc1cc(CO)on1 + nitric acid, O[N+](=O)[O-]: reverse of the nitration of the aromatic ring with nitric acid; 1.086
N#CCc1cc(C=O)on1 + hydrogen, [H][H] -> N#CCc1cc(CO)on1: reverse of the loss of hydrogen from the alcohol; -0.820
NC(=O)c1cc(-c2ccc(N)cc2)on1 -> N#Cc1cc(-c2ccc(N)cc2)on1 + water, O: reverse of the addition of water to the C≡N bond; 1.022
N#Cc1noc(-c2ccc(N)cc2)c1[N+](=O)[O-] + water, O -> N#Cc1cc(-c2ccc(N)cc2)on1 + nitric acid, O[N+](=O)[O-]: reverse of the nitration of the aromatic ring with nitric acid; 0.829
N#Cc1cc(-c2ccc(N)c([N+](=O)[O-])c2)on1 + water, O -> N#Cc1cc(-c2ccc(N)cc2)on1 + nitric acid, O[N+](=O)[O-]: reverse of the nitration of the aromatic ring with nitric acid; 1.331
N#Cc1cc(-c2ccc(N)cc2Cl)on1 + hydrogen chloride, Cl -> N#Cc1cc(-c2ccc(N)cc2)on1 + chlorine, ClCl: reverse of the chlorination of the aromatic ring; 1.182
N#Cc1noc(-c2ccc(N)cc2)c1Cl + hydrogen chloride, Cl -> N#Cc1cc(-c2ccc(N)cc2)on1 + chlorine, ClCl: reverse of the chlorination of the aromatic ring; 1.013